Vibrations (calculated, gas phase, harmonic)

**CP(C)N(NCCOc1cccs1)[C@H](Cl)[C@@H]1CCNC1, C13H23ClN3OPS**

Harmonic vibrations (cm^-1): 17, 28, 30, 40, 51, 60, 81, 98, 106, 115, 140, 176, 195, 203, 221, 225, 243, 246, 276, 290, 292, 311, 338, 379, 386, 422, 454, 493, 510, 548, 567, 588, 597, 652, 670, 683, 691, 712, 726, 744, 782, 791, 827, 837, 858, 862, 872, 898, 900, 903, 905, 917, 947, 965, 966, 973, 1002, 1038, 1040, 1062, 1089, 1105, 1108, 1127, 1150, 1158, 1163, 1176, 1220, 1227, 1242, 1246, 1267, 1270, 1272, 1284, 1306, 1312, 1315, 1322, 1325, 1357, 1394, 1398, 1406, 1412, 1427, 1442, 1456, 1469, 1474, 1486, 1488, 1497, 1505, 1511, 1517, 1518, 1532, 1585, 2961, 2974, 2986, 3024, 3032, 3032, 3066, 3072, 3095, 3098, 3099, 3111, 3114, 3118, 3121, 3125, 3135, 3140, 3217, 3238, 3258, 3456, 3540
Zero-point energy: 225.2 kcal/mol
Entropy at 298.15 K (vibrations below 60 cm^-1 counted as 60): 652.4 J/(mol K)
Rotational constants (GHz): 0.442, 0.139, 0.124

**COOC(=O)CC(N)=O, C4H7NO4**

Harmonic vibrations (cm^-1): 32, 47, 97, 127, 190, 238, 316, 367, 386, 410, 470, 518, 577, 627, 701, 768, 853, 914, 952, 972, 1038, 1111, 1157, 1179, 1221, 1230, 1356, 1380, 1453, 1455, 1480, 1515, 1626, 1774, 1818, 3044, 3066, 3133, 3153, 3161, 3568, 3718
Zero-point energy: 76.0 kcal/mol
Entropy at 298.15 K (vibrations below 60 cm^-1 counted as 60): 407.6 J/(mol K)
Rotational constants (GHz): 3.902, 0.823, 0.768

**CC(C)(C)c1cnc2ccc3cc(OC(F)(F)F)ccc3c2c1, C18H16F3NO**

Harmonic vibrations (cm^-1): 18, 32, 45, 54, 63, 106, 120, 138, 203, 216, 225, 245, 246, 273, 302, 329, 330, 342, 349, 365, 388, 430, 437, 451, 478, 484, 498, 515, 536, 542, 550, 598, 629, 642, 645, 667, 693, 720, 742, 762, 794, 818, 839, 849, 864, 899, 913, 918, 920, 947, 957, 960, 968, 971, 992, 993, 1041, 1055, 1055, 1117, 1130, 1164, 1178, 1209, 1216, 1232, 1246, 1259, 1263, 1268, 1290, 1302, 1307, 1334, 1366, 1382, 1401, 1402, 1417, 1427, 1434, 1452, 1485, 1488, 1491, 1495, 1510, 1514, 1525, 1534, 1557, 1617, 1646, 1657, 1671, 3028, 3030, 3034, 3105, 3107, 3107, 3113, 3117, 3118, 3161, 3183, 3200, 3203, 3211, 3216, 3224
Zero-point energy: 190.6 kcal/mol
Entropy at 298.15 K (vibrations below 60 cm^-1 counted as 60): 596.1 J/(mol K)
Rotational constants (GHz): 0.638, 0.108, 0.097

**CN(C)[C@H]1CC[C@H]1c1ccc(Cl)cc1, C12H16ClN**

Harmonic vibrations (cm^-1): 26, 52, 81, 121, 138, 168, 221, 245, 257, 263, 315, 333, 346, 388, 414, 428, 476, 504, 574, 631, 638, 708, 737, 757, 784, 831, 838, 887, 938, 954, 965, 975, 989, 1009, 1035, 1061, 1070, 1104, 1114, 1122, 1127, 1128, 1187, 1202, 1210, 1230, 1245, 1249, 1270, 1273, 1293, 1310, 1323, 1331, 1372, 1385, 1441, 1443, 1470, 1482, 1493, 1501, 1504, 1507, 1518, 1532, 1618, 1645, 2909, 2933, 2938, 3068, 3071, 3079, 3080, 3081, 3120, 3127, 3129, 3136, 3174, 3203, 3210, 3219
Zero-point energy: 160.5 kcal/mol
Entropy at 298.15 K (vibrations below 60 cm^-1 counted as 60): 480.8 J/(mol K)
Rotational constants (GHz): 1.217, 0.317, 0.295

**CN(C)[C@H]1CC[C@@H]1c1ccc(Cl)cc1, C12H16ClN**

Harmonic vibrations (cm^-1): 38, 48, 64, 111, 143, 171, 218, 253, 261, 263, 301, 334, 346, 382, 416, 454, 468, 511, 539, 578, 643, 699, 726, 783, 802, 840, 844, 911, 934, 945, 964, 981, 986, 1024, 1034, 1069, 1087, 1094, 1117, 1121, 1127, 1134, 1186, 1197, 1220, 1228, 1246, 1252, 1259, 1263, 1285, 1311, 1322, 1325, 1366, 1398, 1441, 1444, 1471, 1487, 1492, 1501, 1506, 1509, 1518, 1532, 1619, 1646, 2908, 2936, 2942, 3062, 3068, 3070, 3080, 3081, 3125, 3127, 3129, 3137, 3175, 3178, 3209, 3211
Zero-point energy: 160.4 kcal/mol
Entropy at 298.15 K (vibrations below 60 cm^-1 counted as 60): 483.8 J/(mol K)
Rotational constants (GHz): 1.395, 0.276, 0.257